# Calculated reaction energies (isolated molecules, 298.15 K, ±3 kJ/mol)

reaction: reaction enthalpy (kJ/mol)
- FCC=CC=NC(F)F + [H][H] (hydrogen) = FCC=CCNC(F)F: -88
- FCC=CC=NC(F)F + O (water) = OC(C=NC(F)F)CCF: -38
- FCC=CC=NC(F)F + ClCl (chlorine) = FC(Cl)C=CC=NC(F)F + Cl (hydrogen chloride): -123
- FCC=CC=NC(F)F + O (water) = OC(CF)CC=NC(F)F: -43
- FCC=CC=NC(F)F + C=CC=C (1,3-butadiene) = FCC1CC=CCC1C=NC(F)F: -158
- FCC=CC=NC(F)F + Cl (hydrogen chloride) = FCCC(Cl)C=NC(F)F: -47
- FCC=CC=NC(F)F + [H][H] (hydrogen) = FCCCC=NC(F)F: -116
- FCC=CC=NC(F)F + ClCl (chlorine) = FCC=CC=NC(F)(F)Cl + Cl (hydrogen chloride): -118